Calculated conformers of CC(C)[C@@H]1CN[C@](S)(C(F)F)C1 (gas phase, atoms numbered as in the SMILES, hydrogens last, from a machine-learned potential, ±0.004 eV):

conformer: shape, ΔE (eV)
- 1: C1-C2-C4-C5 -176°; N6-C7-S8-H24 -64°; N6-C7-C9-F10 -175°, 0.000
- 2: C1-C2-C4-C5 -60°; N6-C7-S8-H24 -50°; N6-C7-C9-F10 -60°, 0.032
- 3: C1-C2-C4-C5 -175°; N6-C7-S8-H24 -179°; N6-C7-C9-F10 -179°, 0.033
- 4: C1-C2-C4-C5 -59°; N6-C7-S8-H24 -175°; N6-C7-C9-F10 178°, 0.079
- 5: C1-C2-C4-C5 56°; N6-C7-S8-H24 -54°; N6-C7-C9-F10 -58°, 0.093